**Effects of one substituent, computed (isolated molecules, 298.15 K, machine-learned potential, ±0.6 kcal/mol)**

**Bond dissociation enthalpy**

| substituent | molecule | product | bond dissociation enthalpy (kcal/mol) |
| --- | --- | --- | --- |
| bromo | CC(C)(C)N1CC(Br)CC1=O | CC(C)(C)N1CC(Br)[CH]C1=O + [H] | 93.6 |
| phenyl | CC(C)(C)N1CC(c2ccccc2)CC1=O | CC(C)(C)N1CC(c2ccccc2)[CH]C1=O + [H] | 94.9 |
| methyl | CC1CC(=O)N(C(C)(C)C)C1 | CC1[CH]C(=O)N(C(C)(C)C)C1 + [H] | 95.3 |
| benzyl | CC(C)(C)N1CC(Cc2ccccc2)CC1=O | CC(C)(C)N1CC(Cc2ccccc2)[CH]C1=O + [H] | 95.5 |
| carboxy | CC(C)(C)N1CC(C(=O)O)CC1=O | CC(C)(C)N1CC(C(=O)O)[CH]C1=O + [H] | 95.6 |
| hydroxymethyl | CC(C)(C)N1CC(CO)CC1=O | CC(C)(C)N1CC(CO)[CH]C1=O + [H] | 95.7 |
| trifluoromethyl | CC(C)(C)N1CC(C(F)(F)F)CC1=O | CC(C)(C)N1CC(C(F)(F)F)[CH]C1=O + [H] | 96.4 |
| acetamido | CC(=O)NC1CC(=O)N(C(C)(C)C)C1 | CC(=O)NC1[CH]C(=O)N(C(C)(C)C)C1 + [H] | 96.5 |

| substituent | molecule | product | bond dissociation enthalpy (kcal/mol) |
| --- | --- | --- | --- |
| vinyl | C=CCCc1ccc(C#N)cc1 | [CH2]C=C + [CH2]c1ccc(C#N)cc1 | 62.4 |
| 4-cyanophenyl | N#Cc1ccc(CCc2ccc(C#N)cc2)cc1 | [CH2]c1ccc(C#N)cc1 + [CH2]c1ccc(C#N)cc1 | 65.0 |
| dimethylamino | CN(C)CCc1ccc(C#N)cc1 | [CH2]N(C)C + [CH2]c1ccc(C#N)cc1 | 68.5 |
| amino | N#Cc1ccc(CCN)cc1 | [CH2]c1ccc(C#N)cc1 + [CH2]N | 70.5 |
| carboxy | N#Cc1ccc(CCC(=O)O)cc1 | [CH2]c1ccc(C#N)cc1 + [CH2]C(=O)O | 73.8 |
| bromo | N#Cc1ccc(CCBr)cc1 | [CH2]c1ccc(C#N)cc1 + [CH2]Br | 76.8 |
| 2-oxopropyl | CC(=O)CCCc1ccc(C#N)cc1 | [CH2]CC(C)=O + [CH2]c1ccc(C#N)cc1 | 77.7 |
| hydroxymethyl | N#Cc1ccc(CCCO)cc1 | [CH2]c1ccc(C#N)cc1 + [CH2]CO | 77.9 |

**Proton affinity**

| substituent | molecule | product | proton affinity (kcal/mol) |
| --- | --- | --- | --- |
| cyano | C#CCOC(=O)C(O)C#N | C#CC[OH+]C(=O)C(O)C#N | 168.1 |
| fluoro | C#CCOC(=O)C(O)F | C#CC[OH+]C(=O)C(O)F | 171.8 |
| trifluoromethyl | C#CCOC(=O)C(O)C(F)(F)F | C#CC[OH+]C(=O)C(O)C(F)(F)F | 172.9 |
| mercapto | C#CCOC(=O)C(O)S | C#CC[OH+]C(=O)C(O)S | 178.5 |
| ethyl | C#CCOC(=O)C(O)CC | C#CC[OH+]C(=O)C(O)CC | 184.1 |
| isopropyl | C#CCOC(=O)C(O)C(C)C | C#CC[OH+]C(=O)C(O)C(C)C | 184.9 |
| cyclopropyl | C#CCOC(=O)C(O)C1CC1 | C#CC[OH+]C(=O)C(O)C1CC1 | 185.8 |
| benzyl | C#CCOC(=O)C(O)Cc1ccccc1 | C#CC[OH+]C(=O)C(O)Cc1ccccc1 | 187.3 |